Enthalpies of isomers, calculated (isolated molecules, 298.15 K, ±0.9 kJ/mol):

C11H9ClO3:

isomer: relative enthalpy (kJ/mol)
O=C(O)/C=C/C(=O)Cc1ccc(Cl)cc1: 0.0
O=C(O)/C=C\C(=O)Cc1ccc(Cl)cc1: 12.4

C6H9ClO:

ClC[C@H]1O[C@H]1C1CC1: 4.8
ClC[C@H]1O[C@@H]1C1CC1: 0.0